## Bond dissociation enthalpies (computed, isolated molecules, 298.15 K, machine-learned potential, ±0.5 kcal/mol)

### N=CCCCl

{"bond": "C-C", "radicals_formed": "[CH2]C=N + [CH2]Cl", "bond_dissociation_enthalpy_kcal_per_mol": 77.6}
{"bond": "C-Cl", "radicals_formed": "[CH2]CC=N + [Cl] (chlorine atom)", "bond_dissociation_enthalpy_kcal_per_mol": 84.5}
{"bond": "C-C", "radicals_formed": "[CH]=N + [CH2]CCl", "bond_dissociation_enthalpy_kcal_per_mol": 88.1}
{"bond": "C-H", "radicals_formed": "N=C[CH]CCl + [H] (hydrogen atom)", "bond_dissociation_enthalpy_kcal_per_mol": 88.6}
{"bond": "N-H", "radicals_formed": "[N]=CCCCl + [H] (hydrogen atom)", "bond_dissociation_enthalpy_kcal_per_mol": 89.8}
{"bond": "C-H", "radicals_formed": "N=[C]CCCl + [H] (hydrogen atom)", "bond_dissociation_enthalpy_kcal_per_mol": 96.2}
{"bond": "C-H", "radicals_formed": "N=CC[CH]Cl + [H] (hydrogen atom)", "bond_dissociation_enthalpy_kcal_per_mol": 97.4}

### N=CCOC(F)(F)F

{"bond": "C-O", "radicals_formed": "[CH2]C=N + [O]C(F)(F)F", "bond_dissociation_enthalpy_kcal_per_mol": 86.2}
{"bond": "C-H", "radicals_formed": "N=C[CH]OC(F)(F)F + [H] (hydrogen atom)", "bond_dissociation_enthalpy_kcal_per_mol": 87.5}
{"bond": "C-C", "radicals_formed": "[CH]=N + [CH2]OC(F)(F)F", "bond_dissociation_enthalpy_kcal_per_mol": 87.9}
{"bond": "N-H", "radicals_formed": "[N]=CCOC(F)(F)F + [H] (hydrogen atom)", "bond_dissociation_enthalpy_kcal_per_mol": 91.9}
{"bond": "C-H", "radicals_formed": "N=[C]COC(F)(F)F + [H] (hydrogen atom)", "bond_dissociation_enthalpy_kcal_per_mol": 97.6}
{"bond": "C-O", "radicals_formed": "N=CC[O] + F[C](F)F", "bond_dissociation_enthalpy_kcal_per_mol": 103.9}
{"bond": "C-F", "radicals_formed": "N=CCO[C](F)F + [F] (fluorine atom)", "bond_dissociation_enthalpy_kcal_per_mol": 128.1}

### N=CCOc1ccccc1

{"bond": "C-O", "radicals_formed": "[CH2]C=N + [O]c1ccccc1 (phenoxy radical)", "bond_dissociation_enthalpy_kcal_per_mol": 55.2}
{"bond": "C-H", "radicals_formed": "N=C[CH]Oc1ccccc1 + [H] (hydrogen atom)", "bond_dissociation_enthalpy_kcal_per_mol": 84.6}
{"bond": "C-C", "radicals_formed": "[CH]=N + [CH2]Oc1ccccc1", "bond_dissociation_enthalpy_kcal_per_mol": 85.9}
{"bond": "N-H", "radicals_formed": "[N]=CCOc1ccccc1 + [H] (hydrogen atom)", "bond_dissociation_enthalpy_kcal_per_mol": 91.0}
{"bond": "C-H", "radicals_formed": "N=[C]COc1ccccc1 + [H] (hydrogen atom)", "bond_dissociation_enthalpy_kcal_per_mol": 97.3}
{"bond": "C-O", "radicals_formed": "N=CC[O] + [c]1ccccc1 (phenyl radical)", "bond_dissociation_enthalpy_kcal_per_mol": 101.6}
{"bond": "C-H", "radicals_formed": "N=CCOc1[c]cccc1 + [H] (hydrogen atom)", "bond_dissociation_enthalpy_kcal_per_mol": 112.5}
{"bond": "C-H", "radicals_formed": "N=CCOc1c[c]ccc1 + [H] (hydrogen atom)", "bond_dissociation_enthalpy_kcal_per_mol": 112.6}
{"bond": "C-H", "radicals_formed": "N=CCOc1cc[c]cc1 + [H] (hydrogen atom)", "bond_dissociation_enthalpy_kcal_per_mol": 113.8}

### N=CCc1ccc(Cl)cc1

{"bond": "C-C", "radicals_formed": "[CH]=N + [CH2]c1ccc(Cl)cc1", "bond_dissociation_enthalpy_kcal_per_mol": 76.6}
{"bond": "C-H", "radicals_formed": "N=C[CH]c1ccc(Cl)cc1 + [H] (hydrogen atom)", "bond_dissociation_enthalpy_kcal_per_mol": 81.6}
{"bond": "N-H", "radicals_formed": "[N]=CCc1ccc(Cl)cc1 + [H] (hydrogen atom)", "bond_dissociation_enthalpy_kcal_per_mol": 90.2}
{"bond": "C-C", "radicals_formed": "[CH2]C=N + Clc1cc[c]cc1", "bond_dissociation_enthalpy_kcal_per_mol": 93.0}
{"bond": "C-H", "radicals_formed": "N=[C]Cc1ccc(Cl)cc1 + [H] (hydrogen atom)", "bond_dissociation_enthalpy_kcal_per_mol": 96.5}
{"bond": "C-Cl", "radicals_formed": "N=CCc1cc[c]cc1 + [Cl] (chlorine atom)", "bond_dissociation_enthalpy_kcal_per_mol": 97.1}
{"bond": "C-H", "radicals_formed": "N=CCc1[c]cc(Cl)cc1 + [H] (hydrogen atom)", "bond_dissociation_enthalpy_kcal_per_mol": 112.8}
{"bond": "C-H", "radicals_formed": "N=CCc1c[c]c(Cl)cc1 + [H] (hydrogen atom)", "bond_dissociation_enthalpy_kcal_per_mol": 114.4}

### N=CCc1ccc(F)cc1

{"bond": "C-C", "radicals_formed": "[CH]=N + [CH2]c1ccc(F)cc1", "bond_dissociation_enthalpy_kcal_per_mol": 77.0}
{"bond": "C-H", "radicals_formed": "N=C[CH]c1ccc(F)cc1 + [H] (hydrogen atom)", "bond_dissociation_enthalpy_kcal_per_mol": 85.1}
{"bond": "N-H", "radicals_formed": "[N]=CCc1ccc(F)cc1 + [H] (hydrogen atom)", "bond_dissociation_enthalpy_kcal_per_mol": 90.1}
{"bond": "C-C", "radicals_formed": "[CH2]C=N + Fc1cc[c]cc1", "bond_dissociation_enthalpy_kcal_per_mol": 93.0}
{"bond": "C-H", "radicals_formed": "N=[C]Cc1ccc(F)cc1 + [H] (hydrogen atom)", "bond_dissociation_enthalpy_kcal_per_mol": 96.5}
{"bond": "C-H", "radicals_formed": "N=CCc1[c]cc(F)cc1 + [H] (hydrogen atom)", "bond_dissociation_enthalpy_kcal_per_mol": 112.9}
{"bond": "C-H", "radicals_formed": "N=CCc1c[c]c(F)cc1 + [H] (hydrogen atom)", "bond_dissociation_enthalpy_kcal_per_mol": 115.1}
{"bond": "C-F", "radicals_formed": "N=CCc1cc[c]cc1 + [F] (fluorine atom)", "bond_dissociation_enthalpy_kcal_per_mol": 126.6}

### N=CCc1ccco1

{"bond": "C-C", "radicals_formed": "[CH]=N + [CH2]c1ccco1", "bond_dissociation_enthalpy_kcal_per_mol": 73.3}
{"bond": "C-H", "radicals_formed": "N=C[CH]c1ccco1 + [H] (hydrogen atom)", "bond_dissociation_enthalpy_kcal_per_mol": 77.5}
{"bond": "N-H", "radicals_formed": "[N]=CCc1ccco1 + [H] (hydrogen atom)", "bond_dissociation_enthalpy_kcal_per_mol": 90.0}
{"bond": "C-H", "radicals_formed": "N=[C]Cc1ccco1 + [H] (hydrogen atom)", "bond_dissociation_enthalpy_kcal_per_mol": 96.8}
{"bond": "C-C", "radicals_formed": "[CH2]C=N + [c]1ccco1", "bond_dissociation_enthalpy_kcal_per_mol": 101.1}
{"bond": "C-H", "radicals_formed": "N=CCc1c[c]co1 + [H] (hydrogen atom)", "bond_dissociation_enthalpy_kcal_per_mol": 119.9}
{"bond": "C-H", "radicals_formed": "N=CCc1cc[c]o1 + [H] (hydrogen atom)", "bond_dissociation_enthalpy_kcal_per_mol": 119.9}
{"bond": "C-H", "radicals_formed": "N=CCc1[c]cco1 + [H] (hydrogen atom)", "bond_dissociation_enthalpy_kcal_per_mol": 120.0}

### N=CCc1cccs1

{"bond": "C-C", "radicals_formed": "[CH]=N + [CH2]c1cccs1", "bond_dissociation_enthalpy_kcal_per_mol": 74.1}
{"bond": "C-H", "radicals_formed": "N=C[CH]c1cccs1 + [H] (hydrogen atom)", "bond_dissociation_enthalpy_kcal_per_mol": 80.6}
{"bond": "N-H", "radicals_formed": "[N]=CCc1cccs1 + [H] (hydrogen atom)", "bond_dissociation_enthalpy_kcal_per_mol": 90.4}
{"bond": "C-H", "radicals_formed": "N=[C]Cc1cccs1 + [H] (hydrogen atom)", "bond_dissociation_enthalpy_kcal_per_mol": 97.1}
{"bond": "C-C", "radicals_formed": "[CH2]C=N + [c]1cccs1", "bond_dissociation_enthalpy_kcal_per_mol": 97.2}
{"bond": "C-H", "radicals_formed": "N=CCc1[c]ccs1 + [H] (hydrogen atom)", "bond_dissociation_enthalpy_kcal_per_mol": 115.5}
{"bond": "C-H", "radicals_formed": "N=CCc1c[c]cs1 + [H] (hydrogen atom)", "bond_dissociation_enthalpy_kcal_per_mol": 115.5}
{"bond": "C-H", "radicals_formed": "N=CCc1cc[c]s1 + [H] (hydrogen atom)", "bond_dissociation_enthalpy_kcal_per_mol": 117.7}

### N=CCc1ccncc1

{"bond": "C-C", "radicals_formed": "[CH]=N + [CH2]c1ccncc1", "bond_dissociation_enthalpy_kcal_per_mol": 77.5}
{"bond": "C-H", "radicals_formed": "N=C[CH]c1ccncc1 + [H] (hydrogen atom)", "bond_dissociation_enthalpy_kcal_per_mol": 83.0}
{"bond": "N-H", "radicals_formed": "[N]=CCc1ccncc1 + [H] (hydrogen atom)", "bond_dissociation_enthalpy_kcal_per_mol": 90.3}
{"bond": "C-C", "radicals_formed": "[CH2]C=N + [c]1ccncc1", "bond_dissociation_enthalpy_kcal_per_mol": 91.9}
{"bond": "C-H", "radicals_formed": "N=[C]Cc1ccncc1 + [H] (hydrogen atom)", "bond_dissociation_enthalpy_kcal_per_mol": 96.6}
{"bond": "C-H", "radicals_formed": "N=CCc1c[c]ncc1 + [H] (hydrogen atom)", "bond_dissociation_enthalpy_kcal_per_mol": 107.2}
{"bond": "C-H", "radicals_formed": "N=CCc1[c]cncc1 + [H] (hydrogen atom)", "bond_dissociation_enthalpy_kcal_per_mol": 113.2}